**Bond dissociation enthalpies, computed (isolated molecules, 298.15 K, ±1.8 kJ/mol)**

ClCCl (dichloromethane):

| bond | radicals formed | bond dissociation enthalpy (kJ/mol) |
| --- | --- | --- |
| C-H | Cl[CH]Cl + [H] (hydrogen atom) | 401 |
| C-Cl | [Cl] (chlorine atom) + [CH2]Cl | 330 |

FC(F)(F)CCl:

| bond | radicals formed | bond dissociation enthalpy (kJ/mol) |
| --- | --- | --- |
| C-F | [F] (fluorine atom) + F[C](F)CCl | 523 |
| C-H | FC(F)(F)[CH]Cl + [H] (hydrogen atom) | 416 |
| C-C | F[C](F)F + [CH2]Cl | 397 |
| C-Cl | [CH2]C(F)(F)F + [Cl] (chlorine atom) | 346 |

[SiH3]CCl:

| bond | radicals formed | bond dissociation enthalpy (kJ/mol) |
| --- | --- | --- |
| C-H | [SiH3][CH]Cl + [H] (hydrogen atom) | 395 |
| Si-H | [SiH2]CCl + [H] (hydrogen atom) | 386 |
| C-Si | [SiH3] + [CH2]Cl | 347 |
| C-Cl | [CH2][SiH3] + [Cl] (chlorine atom) | 335 |

BrCCC1CC1:

| bond | radicals formed | bond dissociation enthalpy (kJ/mol) |
| --- | --- | --- |
| C-H | BrCCC1[CH]C1 + [H] (hydrogen atom) | 456 |
| C-H | BrCC[C]1CC1 + [H] (hydrogen atom) | 446 |
| C-H | Br[CH]CC1CC1 + [H] (hydrogen atom) | 414 |
| C-C | [CH2]CBr + [CH]1CC1 | 404 |
| C-H | BrC[CH]C1CC1 + [H] (hydrogen atom) | 391 |
| C-C | [CH2]Br + [CH2]C1CC1 | 365 |
| C-Br | [Br] (bromine atom) + [CH2]CC1CC1 | 299 |

BrCCc1cccs1:

| bond | radicals formed | bond dissociation enthalpy (kJ/mol) |
| --- | --- | --- |
| C-H | BrCCc1cc[c]s1 + [H] (hydrogen atom) | 493 |
| C-H | BrCCc1c[c]cs1 + [H] (hydrogen atom) | 483 |
| C-H | BrCCc1[c]ccs1 + [H] (hydrogen atom) | 483 |
| C-C | [CH2]CBr + [c]1cccs1 | 442 |
| C-H | Br[CH]Cc1cccs1 + [H] (hydrogen atom) | 417 |
| C-H | BrC[CH]c1cccs1 + [H] (hydrogen atom) | 351 |
| C-C | [CH2]Br + [CH2]c1cccs1 | 314 |
| C-Br | [Br] (bromine atom) + [CH2]Cc1cccs1 | 299 |

BrCCc1ccncc1:

| bond | radicals formed | bond dissociation enthalpy (kJ/mol) |
| --- | --- | --- |
| C-H | BrCCc1[c]cncc1 + [H] (hydrogen atom) | 473 |
| C-H | BrCCc1c[c]ncc1 + [H] (hydrogen atom) | 450 |
| C-C | [CH2]CBr + [c]1ccncc1 | 419 |
| C-H | Br[CH]Cc1ccncc1 + [H] (hydrogen atom) | 415 |
| C-H | BrC[CH]c1ccncc1 + [H] (hydrogen atom) | 367 |
| C-C | [CH2]Br + [CH2]c1ccncc1 | 328 |
| C-Br | [Br] (bromine atom) + [CH2]Cc1ccncc1 | 298 |